Enthalpies of isomers of C8H12N2OS (computed, isolated molecules, 298.15 K, ±0.01 eV)

isomer,enthalpy above the lowest of these (eV)
C[S@@](=O)[C@H](N)Cc1ccncc1,0.000
C[S@@](=O)[C@@H](N)Cc1ccncc1,0.020